Heats of reaction, computed (gas phase, 298.15 K, ±0.03 eV)

{"reaction": "CCCNC(=O)OCS(=O)(=O)CCl + Cl = CCCNC(=O)OCS(C)(=O)=O + ClCl", "type": "reverse of the chlorination of a saturated carbon", "delta_h_ev": 0.993, "delta_g_ev": 0.950}
{"reaction": "CCCNC(=O)OCN + 2 O = CCCNC(=O)OC[N+](=O)[O-] + 3 [H][H]", "type": "reverse of the reduction of the nitro group with hydrogen", "delta_h_ev": 4.719, "delta_g_ev": 4.611}
{"reaction": "CCCNC(=O)OCc1ccccc1[N+](=O)[O-] + O = CCCNC(=O)OCc1ccccc1 + O[N+](=O)[O-]", "type": "reverse of the nitration of the aromatic ring with nitric acid", "delta_h_ev": 1.226, "delta_g_ev": 1.144}